Computed bonds broken and formed (isolated molecules, 298.15 K, bond dissociation enthalpies in kcal/mol, from a machine-learned potential, ±0.6 kcal/mol)

CC(CCc1ccccc1)CC(=O)O + hydrogen chloride, Cl -> CC(Cl)(CCc1ccccc1)CC(=O)O + hydrogen, [H][H]: ΔH 12.3 kcal/mol
  broken: C-H in CC(CCc1ccccc1)CC(=O)O 97.0, Cl-H in hydrogen chloride, Cl 103.0
  formed: C-Cl in CC(Cl)(CCc1ccccc1)CC(=O)O 83.6, H-H in hydrogen, [H][H] 104.1

CC(CCc1ccccc1)CC(C)(C)C + hydrogen peroxide, OO -> CC(CO)CC(C)(C)C + benzyl alcohol, OCc1ccccc1: ΔH -48.1 kcal/mol
  broken: C-C in CC(CCc1ccccc1)CC(C)(C)C 77.3, O-O in hydrogen peroxide, OO 50.1
  formed: C-O in CC(CO)CC(C)(C)C 94.2, C-O in benzyl alcohol, OCc1ccccc1 81.3